Computed positions (Å) and forces (kJ/mol/Å, ±0.9), a distorted molecule. Atoms in the order of the SMILES, hydrogens last

CC(C)CCCC=O

Energy above the relaxed shape: 35.3 kJ/mol

C1: at (-0.888, -0.073, -2.051); force (-82.1, 167.4, -79.9)
C2: at (-1.182, -0.652, -0.723); force (-4.2, -12.1, 229.3)
C3: at (-1.597, -2.104, -0.806); force (-290.2, 29.9, -79.3)
C4: at (0.036, -0.556, 0.222); force (-61.2, -21.4, 17.5)
C5: at (0.469, 0.854, 0.557); force (34.7, 4.7, -171.2)
C6: at (1.605, 0.854, 1.508); force (-26.5, 50.5, 253.5)
C7: at (2.091, 2.214, 1.954); force (-77.6, 151.7, -222.5)
O8: at (1.681, 3.269, 1.452); force (48.9, -161.8, 104.2)
H9: at (-0.082, -0.577, -2.531); force (76.9, -36.4, -31.1)
H10: at (-0.656, 1.020, -1.992); force (-7.0, -87.4, -6.3)
H11: at (-1.753, -0.160, -2.720); force (9.3, 0.3, 10.7)
H12: at (-1.999, -0.097, -0.194); force (43.3, -23.8, -61.5)
H13: at (-2.556, -2.169, -1.456); force (147.9, -5.0, 79.1)
H14: at (-1.894, -2.558, 0.143); force (25.3, 26.0, 8.7)
H15: at (-0.858, -2.711, -1.254); force (87.6, -64.9, -54.8)
H16: at (-0.220, -1.051, 1.167); force (-2.4, -10.1, -12.6)
H17: at (0.852, -1.136, -0.214); force (18.4, 7.3, -3.4)
H18: at (-0.354, 1.427, 0.943); force (-40.9, 24.0, 23.2)
H19: at (0.774, 1.352, -0.391); force (-10.1, -8.8, 64.2)
H20: at (2.445, 0.282, 1.193); force (81.3, -40.9, -53.0)
H21: at (1.329, 0.354, 2.481); force (1.1, 21.1, -72.6)
H22: at (2.916, 2.254, 2.654); force (27.7, -10.0, 57.8)